Calculated proton affinities (gas phase, 298.15 K, ±0.5 kcal/mol):

CN(C)c1cccc(NO)c1

ion formed              atom  proton affinity (kcal/mol)
C[NH+](C)c1cccc(NO)c1   N     228.1
CN(C)c1cccc([NH2+]O)c1  N     215.3

CS(=O)(=O)C1CCC(S)C1

ion formed                 atom  proton affinity (kcal/mol)
CS(=O)(=[OH+])C1CCC(S)C1   O     206.5
CS(=O)(=O)C1CCC([SH2+])C1  S     201.1